# Reaction enthalpies from bond strengths, computed (gas phase, 298.15 K, bond dissociation enthalpies in kJ/mol, from a machine-learned potential, ±1.9 kJ/mol)

COc1ncon1 + Cl → COc1noc(Cl)n1 + [H][H]: ΔH 77.9 kJ/mol
  broken: C-H in COc1ncon1 497.1, Cl-H in Cl 431.1
  formed: C-Cl in COc1noc(Cl)n1 414.9, H-H in [H][H] 435.4